**Enthalpies of homolysis (calculated, gas phase, 298.15 K, some bonds left out, machine-learned potential, ±0.4 kcal/mol)**

CC(=O)C1CC(F)CO1:

bond: radicals formed, enthalpy of homolysis (kcal/mol)
C-C: C[C]=O + FC1C[CH]OC1, 79.1
C-H: CC(=O)[C]1CC(F)CO1 + [H], 81.5
C-C: [CH3] + O=[C]C1CC(F)CO1, 86.4
C-H: CC(=O)C1CC(F)[CH]O1 + [H], 93.0
C-H: [CH2]C(=O)C1CC(F)CO1 + [H], 96.1
C-H: CC(=O)C1[CH]C(F)CO1 + [H], 99.3
C-H: CC(=O)C1C[C](F)CO1 + [H], 101.9
C-F: CC(=O)C1C[CH]CO1 + [F], 113.4

CC(=O)C[SiH3]:

C-Si: [CH2]C(C)=O + [SiH3], 82.0
C-C: C[C]=O + [CH2][SiH3], 82.5
C-C: [CH3] + O=[C]C[SiH3], 84.2
Si-H: CC(=O)C[SiH2] + [H], 92.1
C-H: CC(=O)[CH][SiH3] + [H], 94.4
C-H: [CH2]C(=O)C[SiH3] + [H], 96.5

O=C(O)C(=O)CS:

C-S: [CH2]C(=O)C(=O)O + [SH], 66.2
C-H: O=C(O)C(=O)[CH]S + [H], 78.8
C-C: O=[C]C(=O)O + [CH2]S, 80.6
C-C: O=[C]O + O=[C]CS, 80.9
S-H: O=C(O)C(=O)C[S] + [H], 88.2
C-O: O=[C]C(=O)CS + [OH], 108.9